Reaction thermochemistry (computed, gas phase, 298.15 K, ±3 kJ/mol)

| reaction | type | ΔH (kJ/mol) |
| --- | --- | --- |
| C#CCOCN(C)C + ClCl = C#CCOC(Cl)N(C)C + Cl | chlorination of a saturated carbon | -153.6 |